Enthalpies of isomers of C13H22N2OS (calculated, isolated molecules, 298.15 K, ±0.3 kcal/mol):

| isomer | ΔH relative to the lowest isomer listed (kcal/mol) |
| --- | --- |
| CS[C@@]12CCC[C@@H]1C[C@@H](C(=O)N[C@@H]1CN1)CC2 | 2.5 |
| CS[C@@]12CCC[C@@H]1C[C@H](C(=O)N[C@@H]1CN1)CC2 | 0.0 |
| CS[C@@]12CCC[C@@H]1C[C@@H](C(=O)N[C@H]1CN1)CC2 | 0.5 |
| CS[C@@]12CCC[C@@H]1C[C@H](C(=O)N[C@H]1CN1)CC2 | 0.1 |